**Isomers (calculated, gas phase, 298.15 K)**

C6H8O5 (±0.2 kcal/mol):

isomer	enthalpy above the lowest of these (kcal/mol)
COC(=O)[C@H]1O[C@@H]1OC(C)=O	0.0
COC(=O)[C@H]1O[C@H]1OC(C)=O	0.7

C6H8F3N (±0.2 kcal/mol):

isomer	enthalpy above the lowest of these (kcal/mol)
N/C(=C\C(F)(F)F)C1CC1	0.0
N/C(=C/C(F)(F)F)C1CC1	2.6

C9H14N2O3 (±0.6 kcal/mol):

isomer	enthalpy above the lowest of these (kcal/mol)
NC(=O)N1CC[C@H]2CCC[C@]21C(=O)O	0.0
COC(=O)c1cc(CN)[nH]c1[C@H](C)O	31.8
CO[C@](O)(Cc1cnc(C)[nH]1)C(C)=O	37.6
CO[C@H](C)c1nncc(O)c1CCO	71.6